Acidities of CNC(=O)CCC(C)=O (computed, gas phase, 298.15 K, from a machine-learned potential, ±0.5 kcal/mol):

ion formed	atom	deprotonation enthalpy (kcal/mol)
CNC(=O)C[CH-]C(C)=O	C	350.3
[CH2-]C(=O)CCC(=O)NC	C	351.7
C[N-]C(=O)CCC(C)=O	N	356.4
CNC(=O)[CH-]CC(C)=O	C	367.1